**Enthalpies of homolysis of CC(=O)C(N)C(=O)NCc1ccc([N+](=O)[O-])cc1, calculated (gas phase, 298.15 K, some bonds left out, machine-learned potential, ±0.7 kcal/mol)**

bond: radicals formed | enthalpy of homolysis (kcal/mol)
- C-H: CC(=O)[C](N)C(=O)NCc1ccc([N+](=O)[O-])cc1 + hydrogen atom, [H] | 72.5
- C-C: acetyl radical, C[C]=O + N[CH]C(=O)NCc1ccc([N+](=O)[O-])cc1 | 72.7
- C-N: CC(=O)C(N)C(=O)NCc1cc[c]cc1 + O=[N+][O-] | 73.8
- C-N: CC(=O)[CH]C(=O)NCc1ccc([N+](=O)[O-])cc1 + amino radical, [NH2] | 79.8
- C-H: CC(=O)C(N)C(=O)N[CH]c1ccc([N+](=O)[O-])cc1 + hydrogen atom, [H] | 80.4
- C-N: CC(=O)C(N)C([NH])=O + [CH2]c1ccc([N+](=O)[O-])cc1 | 86.2
- C-C: methyl radical, [CH3] + NC([C]=O)C(=O)NCc1ccc([N+](=O)[O-])cc1 | 88.9
- C-H: [CH2]C(=O)C(N)C(=O)NCc1ccc([N+](=O)[O-])cc1 + hydrogen atom, [H] | 95.7
- C-C: [CH2]NC(=O)C(N)C(C)=O + O=[N+]([O-])c1cc[c]cc1 | 96.5
- N-H: CC(=O)C([NH])C(=O)NCc1ccc([N+](=O)[O-])cc1 + hydrogen atom, [H] | 102.3
- C-N: CC(=O)C(N)[C]=O + [NH]Cc1ccc([N+](=O)[O-])cc1 | 102.4
- N-H: CC(=O)C(N)C(=O)[N]Cc1ccc([N+](=O)[O-])cc1 + hydrogen atom, [H] | 113.1
- C-H: CC(=O)C(N)C(=O)NCc1[c]cc([N+](=O)[O-])cc1 + hydrogen atom, [H] | 113.2
- C-H: CC(=O)C(N)C(=O)NCc1c[c]c([N+](=O)[O-])cc1 + hydrogen atom, [H] | 115.4